## Cross cut from germanium, Ge10H16, heated, 1.5 ps at each temperature, computed

| temperature (K) | bonds left from before heating | pieces | outcome |
| --- | --- | --- | --- |
| 300 | 100% | 1 | holds its shape |
| 700 | 100% | 1 | holds its shape |
| 1100 | 100% | 1 | holds its shape |
| 1600 | 100% | 1 | holds its shape |
| 2200 | 100% | 1 | holds its shape |

Relaxed (Å):
Ge -4.19 -1.41 -1.42
Ge -2.81 -2.80 -0.02
Ge -2.81 -0.02 -2.81
Ge -1.42 -4.19 -1.41
Ge -1.42 -1.41 -4.19
Ge -1.42 -1.40 1.36
Ge -1.41 1.37 -1.42
Ge -0.03 -2.81 -2.81
Ge -0.02 -0.02 -0.03
Ge 1.36 -1.42 -1.42
H -5.08 -2.29 -2.29
H -5.10 -0.54 -0.54
H -3.69 -3.68 0.87
H -3.69 0.86 -3.69
H -2.29 -5.09 -2.27
H -0.54 -5.08 -0.53
H -2.29 -2.28 -5.09
H -0.54 -0.53 -5.08
H -2.29 -0.53 2.25
H -0.54 -2.27 2.26
H -2.28 2.27 -0.55
H -0.53 2.26 -2.30
H 0.85 -3.69 -3.69
H 0.86 0.86 0.85
H 2.25 -2.29 -0.54
H 2.26 -0.55 -2.29

---

## Fish cut from silicon carbide, C18H38Si16, heated, 1.5 ps at each temperature

temperature (K)	bonds left from before heating	pieces	outcome
300	100%	1	holds its shape
700	100%	1	holds its shape
1100	100%	1	holds its shape
1600	100%	1	holds its shape
2200	100%	1	holds its shape

---

## Heart cut from zinc oxide, Zn11O11, heated, 1.5 ps at each temperature

| temperature (K) | bonds left from before heating | pieces | outcome |
| --- | --- | --- | --- |
| 300 | 91% | 1 | bends but holds |
| 700 | 78% | 1 | rearranges |
| 1100 | 84% | 1 | rearranges |
| 1600 | 75% | 1 | rearranges |
| 2200 | 84% | 1 | rearranges |

---

## Mushroom cut from silicon, H20Si16, heated, 1.5 ps at each temperature

temperature (K),bonds left from before heating,pieces,outcome
300,100%,1,holds its shape
700,100%,1,holds its shape
1100,100%,1,holds its shape
1600,100%,1,bends but holds
2200,100%,1,holds its shape

Relaxed (Å):
Si -2.50 -2.65 10.77
Si -1.01 -3.71 9.33
Si -1.32 -1.31 12.26
Si 0.03 -5.21 10.79
Si 0.45 -2.28 8.17
Si 0.48 -2.22 13.46
Si -0.04 0.11 10.95
Si 1.38 -4.03 12.28
Si 1.62 -1.10 9.80
Si 1.30 1.33 12.38
Si 2.81 -2.78 10.96
Si 2.18 -0.53 13.52
Si 2.62 2.39 10.78
Si 4.04 -1.44 12.40
Si 3.29 0.55 9.49
Si 5.12 -0.13 10.80
H -3.44 -1.76 10.04
H -3.30 -3.70 11.45
H -1.79 -4.49 8.34
H -2.22 -0.54 13.15
H 0.92 -6.16 10.07
H -1.03 -6.00 11.46
H 1.34 -3.09 7.31
H -0.35 -1.38 7.30
H 0.09 -2.59 14.84
H -0.78 0.89 9.92
H 2.13 -4.94 13.18
H 0.57 2.25 13.30
H 3.60 -3.52 9.94
H 2.52 -0.19 14.93
H 3.80 3.12 11.29
H 1.75 3.34 10.05
H 4.94 -2.17 13.33
H 3.63 0.87 8.09
H 5.84 1.05 11.31
H 6.07 -1.01 10.08